**Acidities (computed, gas phase, 298.15 K, from a machine-learned potential, ±0.4 kcal/mol)**

CS(=O)(=O)C(Br)CC[SiH3]:

{"ion_formed": "CS(=O)(=O)[C-](Br)CC[SiH3]", "atom": "C", "deprotonation_enthalpy_kcal_per_mol": 352.7}
{"ion_formed": "[CH2-]S(=O)(=O)C(Br)CC[SiH3]", "atom": "C", "deprotonation_enthalpy_kcal_per_mol": 356.8}

CP(C)COO:

{"ion_formed": "CP(C)CO[O-]", "atom": "O", "deprotonation_enthalpy_kcal_per_mol": 363.5}